Proton affinities, calculated (gas phase, 298.15 K, from a machine-learned potential, ±2 kJ/mol):

COC1CCC([Si](C)(C)C)C1

| ion formed | atom | proton affinity (kJ/mol) |
| --- | --- | --- |
| C[OH+]C1CCC([Si](C)(C)C)C1 | O | 853.6 |

CSCC(C(C)=O)C(=O)NCN

| ion formed | atom | proton affinity (kJ/mol) |
| --- | --- | --- |
| CSCC(C(C)=O)C(=O)NC[NH3+] | N | 951.7 |
| CSCC(C(C)=O)C(=[OH+])NCN | O | 927.8 |
| C[SH+]CC(C(C)=O)C(=O)NCN | S | 883.0 |

CC(OB(O)c1ccccc1)c1cnc2ncnnc2c1

| ion formed | atom | proton affinity (kJ/mol) |
| --- | --- | --- |
| CC(OB(O)c1ccccc1)c1c[nH+]c2ncnnc2c1 | N | 922.4 |
| CC(OB(O)c1ccccc1)c1cnc2nc[nH+]nc2c1 | N | 910.3 |
| CC(OB(O)c1ccccc1)c1cnc2ncn[nH+]c2c1 | N | 896.3 |
| CC(OB(O)c1ccccc1)c1cnc2[nH+]cnnc2c1 | N | 893.8 |
| CC([OH+]B(O)c1ccccc1)c1cnc2ncnnc2c1 | O | 797.5 |
| CC(OB([OH2+])c1ccccc1)c1cnc2ncnnc2c1 | O | 759.2 |